# Computed isomers of C8H18N2O3S2 (isolated molecules, 298.15 K, ±0.2 kcal/mol)

isomer: ΔH relative to the lowest isomer listed (kcal/mol)
CS[C@H]1N[C@H](C)[C@H](CO)C[C@H]1S(N)(=O)=O: 0.0
CS[C@H]1N[C@@H](C)[C@H](CO)C[C@@H]1S(N)(=O)=O: 1.3
CS[C@H]1N[C@H](C)[C@@H](CO)C[C@@H]1S(N)(=O)=O: 2.3
CS[C@H]1N[C@@H](C)[C@H](CO)C[C@H]1S(N)(=O)=O: 3.1